Bonds broken and formed (computed, isolated molecules, 298.15 K, bond dissociation enthalpies in kJ/mol, ±2 kJ/mol)

C=Cc1ccnc(C(C)C)n1 + [H][H] (hydrogen) -> C=C (ethylene) + CC(C)c1ncccn1: ΔH -2.2 kJ/mol
  broken: C-C in C=Cc1ccnc(C(C)C)n1 467.7, H-H in [H][H] (hydrogen) 435.4
  formed: C-H in C=C (ethylene) 462.1, C-H in CC(C)c1ncccn1 443.2

O=C(F)C1CC1 + CCl (chloromethane) -> C (methane) + O=C(F)C1CC1Cl: ΔH -8.7 kJ/mol
  broken: H-C in O=C(F)C1CC1 459.7, C-Cl in CCl (chloromethane) 349.7
  formed: H-C in C (methane) 438.0, C-Cl in O=C(F)C1CC1Cl 380.1